Heats of reaction, calculated (isolated molecules, 298.15 K, ±0.6 kcal/mol)

| reaction | type | reaction enthalpy (kcal/mol) | ΔG (kcal/mol) |
| --- | --- | --- | --- |
| CS(=O)(=O)OCCF + chlorine (ClCl) -> CS(=O)(=O)OCC(F)Cl + hydrogen chloride (Cl) | chlorination of a saturated carbon | -29.6 | -29.2 |